# Enthalpies of isomers of C9H12O (computed, isolated molecules, 298.15 K, ±1.9 kJ/mol)

isomer	relative enthalpy (kJ/mol)
CC[C@H]1C[C@@H]1c1ccco1	0.0
C#C/C=C/C(=O)CC(C)C	73.4
C#C[C@H]1C=CCC[C@H]1CO	81.9